Computed conformers (gas phase, atoms numbered as in the SMILES, hydrogens last, ±0.1 kcal/mol):

CC(=O)O[C@H]1C[C@@H]1/C=C\C1CCC1:

conformer: shape | relative energy (kcal/mol)
1: C1-C2-O4-C5 178°; C2-O4-C5-C6 91°; C6-C7-C8-C9 145°; C8-C9-C10-C11 -130° | 0.00
2: C1-C2-O4-C5 179°; C2-O4-C5-C6 -155°; C6-C7-C8-C9 53°; C8-C9-C10-C11 -125° | 0.54
3: C1-C2-O4-C5 -179°; C2-O4-C5-C6 -155°; C6-C7-C8-C9 52°; C8-C9-C10-C11 -122° | 0.56
4: C1-C2-O4-C5 -178°; C2-O4-C5-C6 97°; C6-C7-C8-C9 -126°; C8-C9-C10-C11 -137° | 0.77
5: C1-C2-O4-C5 -178°; C2-O4-C5-C6 91°; C6-C7-C8-C9 48°; C8-C9-C10-C11 -117° | 1.08

CC(=O)O[C@H]1C[C@H]1/C=C\[C@@H]1CO1:

1: C1-C2-O4-C5 175°; C2-O4-C5-C6 -154°; C6-C7-C8-C9 167°; C8-C9-C10-C11 -148° | 0.00
2: C1-C2-O4-C5 178°; C2-O4-C5-C6 -158°; C6-C7-C8-C9 -158°; C8-C9-C10-C11 -152° | 0.35
3: C1-C2-O4-C5 176°; C2-O4-C5-C6 -157°; C6-C7-C8-C9 -165°; C8-C9-C10-C11 -59° | 0.94
4: C1-C2-O4-C5 -179°; C2-O4-C5-C6 -155°; C6-C7-C8-C9 -53°; C8-C9-C10-C11 -154° | 1.51

CC(=O)O[C@H]1C[C@@H]1/C=C/[C@H]1CO1:

1: C1-C2-O4-C5 -178°; C2-O4-C5-C6 95°; C6-C7-C8-C9 145°; C8-C9-C10-C11 -68° | 0.00
2: C1-C2-O4-C5 -179°; C2-O4-C5-C6 95°; C6-C7-C8-C9 16°; C8-C9-C10-C11 152° | 0.04
3: C1-C2-O4-C5 178°; C2-O4-C5-C6 -164°; C6-C7-C8-C9 -106°; C8-C9-C10-C11 -71° | 0.22
4: C1-C2-O4-C5 -179°; C2-O4-C5-C6 93°; C6-C7-C8-C9 -93°; C8-C9-C10-C11 -71° | 1.09
5: C1-C2-O4-C5 179°; C2-O4-C5-C6 -155°; C6-C7-C8-C9 19°; C8-C9-C10-C11 37° | 1.33